## Conformers (calculated, gas phase, atoms numbered as in the SMILES, hydrogens last, machine-learned potential, ±0.4 kJ/mol)

### C[C@@H]1C[C@](CO)(S(N)(=O)=O)[C@@H](F)S1

| conformer | shape | relative energy (kJ/mol) |
| --- | --- | --- |
| 1 | C3-C4-C5-O6 -173°; C4-C5-O6-H22 -67°; C3-C4-S7-N8 -173°; C4-S7-N8-H23 150° | 0.0 |
| 2 | C3-C4-C5-O6 -173°; C4-C5-O6-H22 -72°; C3-C4-S7-N8 -177°; C4-S7-N8-H23 -53°; hydrogen bond N8-H···O6 2.13 Å | 0.6 |
| 3 | C3-C4-C5-O6 -44°; C4-C5-O6-H22 -65°; C3-C4-S7-N8 -35°; C4-S7-N8-H23 -91°; hydrogen bond O6-H···O10 2.01 Å | 5.5 |
| 4 | C3-C4-C5-O6 54°; C4-C5-O6-H22 77°; C3-C4-S7-N8 -65°; C4-S7-N8-H23 -121° | 5.6 |
| 5 | C3-C4-C5-O6 -41°; C4-C5-O6-H22 -62°; C3-C4-S7-N8 71°; C4-S7-N8-H23 -106° | 8.0 |

### C[C@@H]1C[C@](CO)(S(N)(=O)=O)[C@H](F)S1

| conformer | shape | relative energy (kJ/mol) |
| --- | --- | --- |
| 1 | C3-C4-C5-O6 -45°; C4-C5-O6-H22 -63°; C3-C4-S7-N8 -44°; C4-S7-N8-H23 137°; hydrogen bond O6-H···O9 2.08 Å | 0.0 |
| 2 | C3-C4-C5-O6 -46°; C4-C5-O6-H22 -66°; C3-C4-S7-N8 -157°; C4-S7-N8-H23 97°; hydrogen bond O6-H···O10 2.03 Å | 1.9 |
| 3 | C3-C4-C5-O6 166°; C4-C5-O6-H22 58°; C3-C4-S7-N8 -54°; C4-S7-N8-H23 143°; hydrogen bond O6-H···O9 2.11 Å | 4.1 |
| 4 | C3-C4-C5-O6 -40°; C4-C5-O6-H22 -64°; C3-C4-S7-N8 81°; C4-S7-N8-H23 -115° | 14.2 |
| 5 | C3-C4-C5-O6 41°; C4-C5-O6-H22 64°; C3-C4-S7-N8 -49°; C4-S7-N8-H23 139° | 15.5 |

### C[C@H]1CC[C@H](NC(=O)c2cnncn2)CC1

| conformer | shape | relative energy (kJ/mol) |
| --- | --- | --- |
| 1 | C4-C5-N6-C7 82°; C5-N6-C7-O8 2°; N6-C7-C9-C10 -178°; C1 on C2 equatorial; N6 on C5 equatorial | 0.0 |
| 2 | C4-C5-N6-C7 -63°; C5-N6-C7-O8 0°; N6-C7-C9-C10 180°; C1 on C2 equatorial; N6 on C5 equatorial | 6.2 |
| 3 | C4-C5-N6-C7 159°; C5-N6-C7-O8 0°; N6-C7-C9-C10 179° | 26.4 |
| 4 | C4-C5-N6-C7 101°; C5-N6-C7-O8 174°; N6-C7-C9-C10 151°; C1 on C2 equatorial; N6 on C5 equatorial | 28.9 |

### C[C@@H]1C[C@@H]2[C@@H](CO[C@@]3(Nc4ccccn4)CCOC3)CO[C@H]2C1

| conformer | shape | relative energy (kJ/mol) |
| --- | --- | --- |
| 1 | C4-C5-C6-O7 59°; C5-C6-O7-C8 -162°; C6-O7-C8-N9 64°; O7-C8-N9-C10 47°; C8-N9-C10-C11 15° | 0.0 |
| 2 | C4-C5-C6-O7 -66°; C5-C6-O7-C8 172°; C6-O7-C8-N9 54°; O7-C8-N9-C10 71°; C8-N9-C10-C11 -25° | 0.5 |
| 3 | C4-C5-C6-O7 -66°; C5-C6-O7-C8 -174°; C6-O7-C8-N9 57°; O7-C8-N9-C10 70°; C8-N9-C10-C11 -28° | 1.1 |
| 4 | C4-C5-C6-O7 177°; C5-C6-O7-C8 144°; C6-O7-C8-N9 -56°; O7-C8-N9-C10 -44°; C8-N9-C10-C11 -23° | 2.3 |

### C[C@@H]1C[C@@H]2[C@H](CO[C@]3(Nc4ccccn4)CCOC3)CO[C@@H]2C1

| conformer | shape | relative energy (kJ/mol) |
| --- | --- | --- |
| 1 | C4-C5-C6-O7 174°; C5-C6-O7-C8 169°; C6-O7-C8-N9 47°; O7-C8-N9-C10 64°; C8-N9-C10-C11 -13° | 0.0 |
| 2 | C4-C5-C6-O7 60°; C5-C6-O7-C8 -166°; C6-O7-C8-N9 -62°; O7-C8-N9-C10 81°; C8-N9-C10-C11 -161° | 0.9 |
| 3 | C4-C5-C6-O7 57°; C5-C6-O7-C8 72°; C6-O7-C8-N9 38°; O7-C8-N9-C10 69°; C8-N9-C10-C11 -24° | 9.2 |
| 4 | C4-C5-C6-O7 61°; C5-C6-O7-C8 -176°; C6-O7-C8-N9 -62°; O7-C8-N9-C10 -173°; C8-N9-C10-C11 -20° | 9.2 |
| 5 | C4-C5-C6-O7 175°; C5-C6-O7-C8 163°; C6-O7-C8-N9 64°; O7-C8-N9-C10 175°; C8-N9-C10-C11 -164° | 12.0 |

### O=C(CB(O)O)/N=C/S

| conformer | shape | relative energy (kJ/mol) |
| --- | --- | --- |
| 1 | O1-C2-C3-B4 121°; C2-C3-B4-O5 37°; C3-B4-O5-H12 -2°; C3-B4-O6-H13 -178°; O1-C2-N7-C8 28°; hydrogen bond O5-H···N7 1.98 Å | 0.0 |
| 2 | O1-C2-C3-B4 24°; C2-C3-B4-O5 165°; C3-B4-O5-H12 178°; C3-B4-O6-H13 2°; O1-C2-N7-C8 -40°; hydrogen bond O6-H···O1 1.91 Å | 3.9 |
| 3 | O1-C2-C3-B4 119°; C2-C3-B4-O5 39°; C3-B4-O5-H12 -3°; C3-B4-O6-H13 3°; O1-C2-N7-C8 27°; hydrogen bond O5-H···N7 1.99 Å | 10.1 |

15
O=C(CB(O)O)/N=C/S conformer 1, 0.0 kJ/mol
O -1.237 -0.729 -1.787
C -0.760 -0.427 -0.722
C -0.280 -1.390 0.312
B 1.256 -1.217 0.690
O 1.857 -0.003 0.758
O 1.960 -2.341 0.986
N -0.542 0.949 -0.339
C -1.351 1.778 -0.873
S -1.290 3.488 -0.633
H -0.508 -2.404 -0.002
H -0.831 -1.180 1.236
H 1.230 0.692 0.510
H 2.864 -2.133 1.233
H -2.152 1.453 -1.537
H -0.217 3.463 0.168

15
O=C(CB(O)O)/N=C/S conformer 2, 3.9 kJ/mol
O 0.830 -1.275 -0.001
C 0.150 -0.375 0.460
C 0.456 1.080 0.276
B 1.342 1.436 -0.990
O 1.378 2.742 -1.373
O 2.057 0.509 -1.671
N -0.970 -0.636 1.281
C -1.688 -1.625 0.925
S -3.047 -2.101 1.895
H 1.012 1.385 1.171
H -0.465 1.659 0.317
H 1.957 2.869 -2.127
H 1.913 -0.364 -1.279
H -1.493 -2.204 0.023
H -3.431 -3.099 1.093

15
O=C(CB(O)O)/N=C/S conformer 3, 10.1 kJ/mol
O -0.624 -0.693 1.997
C -0.389 -0.471 0.834
C -1.371 0.084 -0.145
B -0.925 1.485 -0.782
O 0.360 1.731 -1.115
O -1.831 2.463 -1.053
N 0.916 -0.664 0.257
C 1.625 -1.552 0.838
S 3.246 -1.945 0.389
H -2.349 0.120 0.330
H -1.422 -0.612 -0.990
H 0.916 0.980 -0.868
H -2.720 2.243 -0.778
H 1.245 -2.130 1.680
H 3.324 -1.038 -0.594